Effects of one substituent (calculated, isolated molecules, 298.15 K, machine-learned potential, ±0.5 kcal/mol)

**Bond dissociation enthalpy**

substituent	molecule	product	bond dissociation enthalpy (kcal/mol)
carboxymethyl	O=CN(C[SiH3])CCC(=O)O	O=CN([CH]CC(=O)O)C[SiH3] + [H]	95.0
trifluoromethyl	O=CN(C[SiH3])CC(F)(F)F	O=CN([CH]C(F)(F)F)C[SiH3] + [H]	94.7
H	CN(C=O)C[SiH3]	[CH2]N(C=O)C[SiH3] + [H]	93.1
tert-butyl	CC(C)(C)CN(C=O)C[SiH3]	CC(C)(C)[CH]N(C=O)C[SiH3] + [H]	97.1
4-aminophenyl	Nc1ccc(CN(C=O)C[SiH3])cc1	Nc1ccc([CH]N(C=O)C[SiH3])cc1 + [H]	85.6

**Deprotonation enthalpy**

substituent	molecule	product	deprotonation enthalpy (kcal/mol)
fluoromethyl	CC(=O)OCCCF	[CH2-]C(=O)OCCCF	368.2
4-methylphenyl	CC(=O)OCCc1ccc(C)cc1	[CH2-]C(=O)OCCc1ccc(C)cc1	368.3
oxiranyl	CC(=O)OCCC1CO1	[CH2-]C(=O)OCCC1CO1	367.3
2-furyl	CC(=O)OCCc1ccco1	[CH2-]C(=O)OCCc1ccco1	368.3
4-cyanophenyl	CC(=O)OCCc1ccc(C#N)cc1	[CH2-]C(=O)OCCc1ccc(C#N)cc1	360.7

**Oxidation of the sulfur atom with hydrogen peroxide with OO**

substituent	molecule	product	reaction enthalpy (kcal/mol)
methyl	CCSCO	CCS(=O)CO + O	-52.8
amino	NCSCO	NCS(=O)CO + O	-51.2
aminomethyl	NCCSCO	NCCS(=O)CO + O	-48.6
dimethylamino	CN(C)CSCO	CN(C)CS(=O)CO + O	-49.1
hydroxy	OCSCO	O=S(CO)CO + O	-49.9